Reaction thermochemistry, calculated (gas phase, 298.15 K, ±2 kJ/mol)

reaction: ΔH (kJ/mol)
- CN(C)C1C=COC1 + Br -> CN(C)C1COC(Br)C1: -72
- CN(C)C1C=COC1 + Cl -> CN(C)C1COCC1Cl: -40
- CN(C)C1C=COC1 + [H][H] -> CN(C)C1CCOC1: -101
- CN(C)C1C=COC1 + BrBr -> CN(C)C1COC(Br)C1Br: -114
- ClCC1C=COC1 + Br -> ClCC1COCC1Br: -48
- ClCC1C=COC1 + Cl -> ClCC1COCC1Cl: -41
- ClCC1C=COC1 + ClCl -> ClCC1(Cl)C=COC1 + Cl: -128
- ClCC1C=COC1 + BrBr -> ClCC1COC(Br)C1Br: -112
- FC(F)(F)C1C=COC1 + Cl -> FC(F)(F)C1COCC1Cl: -38
- FC(F)(F)C1C=COC1 + BrBr -> FC(F)(F)C1COC(Br)C1Br: -104
- FC(F)(F)C1C=COC1 + Cl -> FC(F)(F)C1COC(Cl)C1: -67
- FC(F)(F)C1C=COC1 + Br -> FC(F)(F)C1COCC1Br: -46
- FC1C=COC1 + BrBr -> FC1COC(Br)C1Br: -100
- FC1C=COC1 + Br -> FC1COCC1Br: -45
- FC1C=COC1 + O -> OC1CC(F)CO1: -60
- FC1C=COC1 + O -> OC1COCC1F: -20
- FCC1C=COC1 + O -> OC1COCC1CF: -26
- FCC1C=COC1 + O -> OC1CC(CF)CO1: -68
- FCC1C=COC1 + C -> CC1C=COC1 + CF: 25
- FCC1C=COC1 + Br -> FCC1COC(Br)C1: -75
- N#CC1C=COC1 + Cl -> N#CC1COC(Cl)C1: -69
- N#CC1C=COC1 + ClCl -> N#CC1C=COC1Cl + Cl: -127
- N#CC1C=COC1 + ClCl -> N#CC1(Cl)C=COC1 + Cl: -111
- N#CC1C=COC1 + O -> NC(=O)C1C=COC1: -82
- N#CCC1C=COC1 + O -> N#CCC1COCC1O: -25
- N#CCC1C=COC1 + Br -> N#CCC1COCC1Br: -49
- N#CCC1C=COC1 + O -> NC(=O)CC1C=COC1: -73
- N#CCC1C=COC1 + Cl -> N#CCC1COC(Cl)C1: -64
- NC1C=COC1 + O -> NC1COCC1O: -30
- NC1C=COC1 + ClCl -> NC1C=COC1Cl + Cl: -135
- NC1C=COC1 + Cl -> NC1COC(Cl)C1: -65
- NC1C=COC1 + ClCl -> NC1(Cl)C=COC1 + Cl: -143